**Calculated geometry and vibrations (isolated molecules, Å, at the energy minimum)**

**C=CCCC(=O)/C=C/NC(C)=O, C9H13NO2**

25
C9H13NO2
C 1.79 -0.92 4.22
C -0.91 2.20 -2.73
H 0.55 -1.49 -1.90
H -0.76 0.95 -0.52
H -0.72 -1.04 3.53
H 1.15 -0.39 4.90
H -1.90 2.56 -4.57
H 1.98 -2.07 2.48
H -1.46 -0.67 1.26
C -0.38 -0.80 1.43
H -0.19 2.16 -4.77
C -0.90 2.69 -4.15
C -0.14 -1.53 2.75
C 1.31 -1.53 3.14
C 0.18 -1.55 0.23
H -0.02 0.44 -3.33
H -0.49 -2.55 2.65
H -0.67 3.75 -4.15
C 0.15 -0.90 -1.09
N -0.38 0.94 -2.54
O -1.36 2.85 -1.81
H 0.05 0.20 1.47
H 2.85 -0.95 4.45
C -0.35 0.33 -1.30
O 0.63 -2.67 0.34

Frequencies (harmonic, cm-1): 4, 28, 45, 72, 79, 89, 122, 174, 210, 234, 274, 316, 334, 398, 457, 526, 530, 566, 612, 620, 652, 700, 782, 833, 876, 923, 934, 964, 1004, 1007, 1016, 1035, 1055, 1058, 1138, 1209, 1220, 1225, 1247, 1283, 1292, 1315, 1316, 1365, 1399, 1407, 1458, 1464, 1477, 1484, 1496, 1528, 1692, 1697, 1723, 1781, 3033, 3048, 3058, 3078, 3098, 3136, 3139, 3164, 3170, 3170, 3224, 3232, 3639
Zero-point energy: 544 kJ/mol
Entropy at 298.15 K (vibrations below 60 cm^-1 counted as 60): 495.6 J/(mol K)
Rotational constants (GHz): 2.071, 0.321, 0.294

**CC#C/C=C\C(=O)C[C@@H]1CO1, C9H10O2**

21
C9H10O2
C -0.43 -2.09 0.09
H 0.94 4.11 0.57
C 0.46 3.14 0.61
C -1.62 -1.98 -0.10
H 0.07 0.24 -1.12
C 1.87 0.06 0.02
O 2.90 0.71 0.01
C -3.05 -1.80 -0.33
H -0.14 0.52 0.58
H 2.96 -1.73 0.49
C 0.96 -2.30 0.32
H -3.31 -2.13 -1.34
C 0.53 0.72 -0.25
C 0.67 2.19 -0.47
C 1.95 -1.39 0.29
H -3.32 -0.75 -0.24
O -0.55 2.93 -0.38
H 1.23 -3.33 0.54
H -3.63 -2.37 0.38
H 0.22 2.77 1.60
H 1.31 2.50 -1.29

Frequencies (harmonic, cm-1): 34, 38, 51, 70, 86, 134, 161, 226, 291, 313, 381, 391, 409, 425, 545, 594, 675, 776, 786, 842, 858, 882, 902, 1001, 1009, 1052, 1058, 1082, 1109, 1131, 1158, 1178, 1202, 1234, 1266, 1293, 1374, 1418, 1431, 1442, 1469, 1488, 1489, 1538, 1641, 1718, 2291, 3048, 3049, 3090, 3113, 3125, 3128, 3158, 3160, 3192, 3210
Zero-point energy: 438 kJ/mol
Entropy at 298.15 K (vibrations below 60 cm^-1 counted as 60): 462.0 J/(mol K)
Rotational constants (GHz): 1.287, 0.741, 0.488